## Torsional energies (computed, gas phase, the rest relaxed at each angle, atoms numbered as in the SMILES, hydrogens last, ±0.4 kJ/mol)

### FC(F)(F)O/C=C/Br

C2-O5-C6-C7 angle (degrees)	relative energy (kJ/mol)
-150	0
-120	2
-90	6
-60	8
-30	7
0	4
30	7
60	8
90	6
120	2
150	0
180	0

### ClCC1=C[C@@H]1Cl

Cl1-C2-C3-C4 angle (degrees)	relative energy (kJ/mol)
-150	3
-120	2
-90	5
-60	8
-30	2
0	0
30	3
60	10
90	9
120	7
150	9
180	8

### CCC(C)(C)C(F)(F)F

C2-C3-C6-F7 angle (degrees)	relative energy (kJ/mol)
-150	11
-120	27
-90	11
-60	0
-30	11
0	27
30	11
60	0
90	11
120	27
150	11
180	0

### CBC(N)=O

C1-B2-C3-N4 angle (degrees)	relative energy (kJ/mol)
-150	5
-120	3
-90	1
-60	5
-30	10
0	14
30	10
60	5
90	1
120	3
150	5
180	6